Computed geometry (isolated molecules, Å, at the energy minimum):

C=Cc1nc(NC(C)=O)co1, C7H8N2O2

Rotational constants (GHz): 4.576, 0.521, 0.469

19
C=Cc1nc(NC(C)=O)co1
C 4.2382 -0.7528 -0.5776
C 3.0142 -0.9930 -1.0549
C 1.8017 -0.4697 -0.4607
N 0.5868 -0.6656 -0.8829
C -0.1960 0.0331 0.0118
N -1.5711 0.0262 -0.1631
C -2.4389 0.6776 0.6660
C -3.8979 0.5331 0.3207
O -2.0478 1.3193 1.6221
C 0.5831 0.6283 0.9469
O 1.8825 0.3014 0.6398
H 5.1088 -1.1704 -1.0590
H 4.3867 -0.1397 0.2992
H 2.8548 -1.6050 -1.9305
H -1.9107 -0.4949 -0.9516
H -4.0648 0.0276 -0.6276
H -4.3442 1.5233 0.2875
H -4.3862 -0.0274 1.1151
H 0.4009 1.2486 1.7988

CC(C)(C)[C@H]1CC[C@H]1C1CC1, C11H20

Rotational constants (GHz): 1.586, 0.858, 0.672

31
CC(C)(C)[C@H]1CC[C@H]1C1CC1
C -1.8899 1.2836 0.2609
C -0.9157 0.4661 1.1072
C -1.3514 -0.9988 1.0975
C -0.9581 0.9700 2.5513
C 0.5038 0.6979 0.5867
C 1.7250 -0.0426 1.1740
C 2.4214 0.1521 -0.1901
C 1.0253 0.3328 -0.8410
C 0.5402 -0.9412 -1.4719
C -0.5401 -0.9081 -2.5129
C 0.8848 -1.1887 -2.9136
H -1.8889 0.9399 -0.7735
H -2.9066 1.1917 0.6469
H -1.6197 2.3412 0.2703
H -1.4561 -1.3812 0.0848
H -2.3198 -1.0920 1.5919
H -0.6454 -1.6310 1.6373
H -1.9621 0.8640 2.9649
H -0.6775 2.0232 2.6067
H -0.2722 0.4033 3.1830
H 0.7003 1.7699 0.6998
H 2.2002 0.3800 2.0571
H 1.5097 -1.0953 1.3574
H 2.9985 1.0754 -0.2114
H 3.0316 -0.6641 -0.5730
H 0.9430 1.1365 -1.5763
H 0.5592 -1.8173 -0.8363
H -0.9464 0.0584 -2.7745
H -1.2478 -1.7231 -2.5509
H 1.4195 -0.4088 -3.4367
H 1.1352 -2.1940 -3.2158

ON[C@H](O)[C@H]1CN(/C=C/c2cc[nH]n2)CO1, C9H14N4O3

Rotational constants (GHz): 2.226, 0.159, 0.152

30
ON[C@H](O)[C@H]1CN(/C=C/c2cc[nH]n2)CO1
O -3.8497 -4.1807 -0.8198
N -3.1146 -3.4458 0.1800
C -1.9115 -2.9865 -0.4885
O -1.0405 -4.0559 -0.7311
C -1.1968 -2.0268 0.4317
C 0.0445 -1.3974 -0.1662
N 0.0728 -0.1503 0.5785
C 1.0319 0.8004 0.2883
C 0.8714 2.1298 0.4018
C 1.9409 3.0860 0.1702
C 3.2895 2.8707 -0.2122
C 3.8402 4.1260 -0.2864
N 2.8580 4.9953 0.0357
N 1.6911 4.3884 0.3187
C -1.3012 0.2694 0.7381
O -2.0666 -0.9218 0.6828
H -4.0642 -4.9944 -0.3589
H -3.6842 -2.6220 0.3543
H -2.1674 -2.4810 -1.4289
H -1.5186 -4.6783 -1.2852
H -0.9616 -2.5374 1.3683
H 0.9427 -1.9829 0.0102
H -0.0819 -1.2392 -1.2449
H 1.9854 0.3815 -0.0092
H -0.0759 2.5557 0.7034
H 3.7888 1.9384 -0.4044
H 4.8316 4.4590 -0.5368
H 2.9111 5.9944 0.0851
H -1.4440 0.7680 1.6980
H -1.6214 0.9376 -0.0728

ON[C@H](O)[C@H]1CN(/C=C\c2cc[nH]n2)CO1, C9H14N4O3

Rotational constants (GHz): 1.092, 0.317, 0.296

30
ON[C@H](O)[C@H]1CN(/C=C\c2cc[nH]n2)CO1
O -1.2923 -1.9837 0.6368
N -1.1441 -1.3053 1.8918
C 0.2453 -1.4814 2.3247
O 0.2546 -1.5304 3.7235
C 1.1490 -0.3408 1.8635
C 0.9918 0.1117 0.4175
N -0.0168 1.1658 0.5134
C -1.2444 1.0385 -0.1129
C -1.4861 0.6263 -1.3734
C -0.5077 0.3677 -2.4209
C 0.7935 0.9031 -2.5922
C 1.2320 0.3901 -3.7886
N 0.2324 -0.3875 -4.2587
N -0.8395 -0.4164 -3.4509
C -0.0216 1.6621 1.8769
O 0.8584 0.8340 2.6219
H -1.5839 -1.2831 0.0397
H -1.6922 -1.8640 2.5375
H 0.6269 -2.4335 1.9474
H 0.2781 -0.6132 4.0219
H 2.1764 -0.6174 2.0982
H 0.6550 -0.6814 -0.2435
H 1.9378 0.5032 0.0424
H -2.0890 1.3189 0.5063
H -2.5224 0.5303 -1.6646
H 1.3114 1.5879 -1.9463
H 2.1512 0.5201 -4.3313
H 0.2143 -0.9198 -5.1076
H 0.3686 2.6779 1.9475
H -1.0366 1.6201 2.2801

ON[C@H](O)[C@@H]1CN(/C=C/c2cc[nH]n2)CO1, C9H14N4O3

Rotational constants (GHz): 1.735, 0.179, 0.172

30
ON[C@H](O)[C@@H]1CN(/C=C/c2cc[nH]n2)CO1
O 0.6594 0.5161 5.3795
N 1.5364 0.4477 4.2392
C 0.7492 0.8424 3.0947
O -0.4555 0.1180 2.9766
C 1.5832 0.5928 1.8507
C 0.8252 0.8973 0.5502
N 0.9945 -0.3311 -0.1997
C 0.2020 -0.5752 -1.3023
C -0.5566 0.3331 -1.9386
C -1.3013 0.0419 -3.1516
C -1.3737 -1.1545 -3.9103
C -2.2266 -0.8657 -4.9465
N -2.6102 0.4187 -4.7803
N -2.0610 0.9952 -3.6953
C 1.1696 -1.3862 0.7792
O 1.9567 -0.7845 1.7792
H 1.1174 1.1256 5.9613
H 1.7259 -0.5455 4.1381
H 0.5425 1.9131 3.1914
H -0.8883 0.1718 3.8338
H 2.5028 1.1694 1.9361
H -0.2315 1.1050 0.7503
H 1.2571 1.7375 0.0087
H 0.2681 -1.5923 -1.6715
H -0.6323 1.3481 -1.5734
H -0.8735 -2.0891 -3.7326
H -2.5792 -1.4598 -5.7703
H -3.2310 0.9555 -5.3543
H 0.2129 -1.7186 1.2003
H 1.7178 -2.2268 0.3576

ON[C@H](O)[C@@H]1CN(/C=C\c2cc[nH]n2)CO1, C9H14N4O3

Rotational constants (GHz): 0.770, 0.430, 0.320

30
ON[C@H](O)[C@@H]1CN(/C=C\c2cc[nH]n2)CO1
O 2.6294 1.9238 -0.2817
N 1.6619 1.0153 -0.8595
C 0.7135 1.8535 -1.5530
O 0.1666 2.8723 -0.7333
C -0.4789 1.0543 -2.0679
C -1.1394 0.1963 -1.0082
N -0.3389 -1.0144 -1.1180
C -0.6500 -2.1629 -0.4230
C -0.8333 -2.2700 0.9084
C -0.5768 -1.2654 1.9277
C -0.9722 -1.3330 3.2864
C -0.4382 -0.2125 3.8740
N 0.2242 0.4478 2.9005
N 0.1578 -0.1676 1.7078
C 0.1054 -1.1362 -2.4942
O -0.0998 0.1319 -3.0814
H 3.4525 1.6279 -0.6740
H 1.2127 0.5949 -0.0448
H 1.2360 2.2956 -2.4047
H 0.9201 3.3381 -0.3600
H -1.1723 1.7684 -2.5077
H -1.0734 0.6344 -0.0167
H -2.1894 0.0065 -1.2564
H -0.7365 -3.0630 -1.0264
H -1.1533 -3.2341 1.2769
H -1.5637 -2.0971 3.7573
H -0.4766 0.1587 4.8822
H 0.7278 1.3122 2.9702
H 1.1644 -1.3991 -2.5259
H -0.4799 -1.8767 -3.0545